**Calculated proton affinities (isolated molecules, 298.15 K, ±2 kJ/mol)**

**COC(=O)c1ccc(OC)cc1**

| ion formed | atom | proton affinity (kJ/mol) |
| --- | --- | --- |
| COC(=[OH+])c1ccc(OC)cc1 | O | 871.3 |
| COC(=O)c1ccc([OH+]C)cc1 | O | 770.1 |

**COC(=O)c1ccc(OP(=O)(O)O)cc1**

| ion formed | atom | proton affinity (kJ/mol) |
| --- | --- | --- |
| COC(=[OH+])c1ccc(OP(=O)(O)O)cc1 | O | 853.4 |
| COC(=O)c1ccc(OP(O)(O)=[OH+])cc1 | O | 847.0 |
| COC(=O)c1ccc([OH+]P(=O)(O)O)cc1 | O | 727.5 |
| COC(=O)c1ccc(OP(=O)(O)[OH2+])cc1 | O | 710.4 |

**COC(=O)c1ccc(OS(=O)(=O)O)cc1**

| ion formed | atom | proton affinity (kJ/mol) |
| --- | --- | --- |
| COC(=[OH+])c1ccc(OS(=O)(=O)O)cc1 | O | 834.6 |
| COC(=O)c1ccc(OS(=O)(O)=[OH+])cc1 | O | 750.7 |
| COC(=O)c1ccc([OH+]S(=O)(=O)O)cc1 | O | 694.8 |
| COC(=O)c1ccc(OS(=O)(=O)[OH2+])cc1 | O | 684.7 |

**COC(=O)c1ccc(O[N+](=O)[O-])cc1**

| ion formed | atom | proton affinity (kJ/mol) |
| --- | --- | --- |
| COC(=[OH+])c1ccc(O[N+](=O)[O-])cc1 | O | 823.6 |

**COC(=O)c1ccc(Oc2ccccc2)cc1**

| ion formed | atom | proton affinity (kJ/mol) |
| --- | --- | --- |
| COC(=[OH+])c1ccc(Oc2ccccc2)cc1 | O | 873.1 |
| COC(=O)c1ccc([OH+]c2ccccc2)cc1 | O | 772.2 |

**COC(=O)c1ccc(P(C)C)cc1**

| ion formed | atom | proton affinity (kJ/mol) |
| --- | --- | --- |
| COC(=O)c1ccc([PH+](C)C)cc1 | P | 956.1 |
| COC(=[OH+])c1ccc(P(C)C)cc1 | O | 861.8 |